Proton affinities (computed, gas phase, 298.15 K, ±2 kJ/mol)

CSc1ccc(CO)o1

ion formed	atom	proton affinity (kJ/mol)
C[SH+]c1ccc(CO)o1	S	827

NC=CCCN

ion formed	atom	proton affinity (kJ/mol)
NC=CCC[NH3+]	N	953
NCCC=C[NH3+]	N	947

COC(=O)C1CCC(Cc2cnsc2Cl)C1

ion formed	atom	proton affinity (kJ/mol)
COC(=O)C1CCC(Cc2c[nH+]sc2Cl)C1	N	921
COC(=[OH+])C1CCC(Cc2cnsc2Cl)C1	O	864

COCC(=O)Nc1cccc(N(C)C)c1

ion formed	atom	proton affinity (kJ/mol)
COCC(=O)Nc1cccc([NH+](C)C)c1	N	963
COCC(=[OH+])Nc1cccc(N(C)C)c1	O	910

CC#CCC(=O)OC(C)C

ion formed	atom	proton affinity (kJ/mol)
CC#CCC(=[OH+])OC(C)C	O	873
CC#CCC(=O)[OH+]C(C)C	O	796